Proton affinities of Nc1cccc(S(=O)(=O)NCS)c1, computed (isolated molecules, 298.15 K, ±0.6 kcal/mol)

ion formed	atom	proton affinity (kcal/mol)
[NH3+]c1cccc(S(=O)(=O)NCS)c1	N	205.5
Nc1cccc(S(=O)(=[OH+])NCS)c1	O	198.9
Nc1cccc(S(=O)(=O)NC[SH2+])c1	S	196.9